Calculated acidities (isolated molecules, 298.15 K, ±2 kJ/mol)

CC(C)(C)c1ccc2ccc(C(=O)O)cc2n1

ion formed: atom, deprotonation enthalpy (kJ/mol)
CC(C)(C)c1ccc2ccc(C(=O)[O-])cc2n1: O, 1413

C#Cc1ccc(B(O)O)o1

C#Cc1ccc(B([O-])O)o1: O, 1471
[C-]#Cc1ccc(B(O)O)o1: C, 1519

CS(=O)(=O)c1ccc(CN)o1

[CH2-]S(=O)(=O)c1ccc(CN)o1: C, 1507
CS(=O)(=O)c1ccc(C[NH-])o1: N, 1594

C#CCC1CN1C#C

[C-]#CCC1CN1C#C: C, 1561
[C-]#CN1CC1CC#C: C, 1572

CC(C)c1cc(C(=O)O)nc(O)n1

CC(C)c1cc(C(=O)O)nc([O-])n1: O, 1371
CC(C)c1cc(C(=O)[O-])nc(O)n1: O, 1408

CC(C)(C)NC(OC(F)CCO)n1nnc(C(=O)O)n1

CC(C)(C)NC(OC(F)CCO)n1nnc(C(=O)[O-])n1: O, 1386
CC(C)(C)NC(OC(F)CC[O-])n1nnc(C(=O)O)n1: O, 1501